Calculated bonds broken and formed (gas phase, 298.15 K, bond dissociation enthalpies in kcal/mol, from a machine-learned potential, ±0.6 kcal/mol)

CS(=O)(=O)c1cccc(C(=O)O)c1[N+](=O)[O-] + O → CS(=O)(=O)O + O=C(O)c1ccccc1[N+](=O)[O-]: ΔH -7.4 kcal/mol
  broken: S-C in CS(=O)(=O)c1cccc(C(=O)O)c1[N+](=O)[O-] 80.2, O-H in O 118.6
  formed: S-O in CS(=O)(=O)O 90.4, C-H in O=C(O)c1ccccc1[N+](=O)[O-] 115.8

CS(=O)(=O)c1cccc(CN)c1C=O + N → NCN + CS(=O)(=O)c1ccccc1C=O: ΔH 7.5 kcal/mol
  broken: C-C in CS(=O)(=O)c1cccc(CN)c1C=O 96.8, N-H in N 107.2
  formed: C-N in NCN 81.9, C-H in CS(=O)(=O)c1ccccc1C=O 114.6

CS(=O)(=O)c1cccc(Cl)c1F + Cl → CS(=O)(=O)c1cc(Cl)cc(Cl)c1F + [H][H]: ΔH 17.1 kcal/mol
  broken: C-H in CS(=O)(=O)c1cccc(Cl)c1F 114.2, Cl-H in Cl 103.0
  formed: C-Cl in CS(=O)(=O)c1cc(Cl)cc(Cl)c1F 96.0, H-H in [H][H] 104.1

CS(=O)(=O)c1cccc(O)c1CN + ClCl → Cl + NCc1c(O)cccc1S(=O)(=O)CCl: ΔH -23.2 kcal/mol
  broken: H-C in CS(=O)(=O)c1cccc(O)c1CN 104.0, Cl-Cl in ClCl 57.8
  formed: H-Cl in Cl 103.0, C-Cl in NCc1c(O)cccc1S(=O)(=O)CCl 82.0

CSc1c(C#N)cccc1C(C)C + Br → CC(C)Br + CSc1ccccc1C#N: ΔH 3.2 kcal/mol
  broken: C-C in CSc1c(C#N)cccc1C(C)C 101.1, Br-H in Br 87.2
  formed: C-Br in CC(C)Br 71.2, C-H in CSc1ccccc1C#N 113.9

CSc1c(CN)cccc1C(=O)O + N → CSN + NCc1cccc(C(=O)O)c1: ΔH 8.9 kcal/mol
  broken: S-C in CSc1c(CN)cccc1C(=O)O 82.5, N-H in N 107.2
  formed: S-N in CSN 67.1, C-H in NCc1cccc(C(=O)O)c1 113.7

CSc1cccc(C(C)(C)C)c1C=O + ClCl → CSc1cccc(C(C)(C)CCl)c1C=O + Cl: ΔH -28.9 kcal/mol
  broken: C-H in CSc1cccc(C(C)(C)C)c1C=O 99.6, Cl-Cl in ClCl 57.8
  formed: C-Cl in CSc1cccc(C(C)(C)CCl)c1C=O 83.3, H-Cl in Cl 103.0